**Bonds broken and formed, computed (isolated molecules, 298.15 K, bond dissociation enthalpies in kJ/mol, machine-learned potential, ±2 kJ/mol)**

CS(=O)COS(C)(=O)=O + chloromethane, CCl -> dimethyl sulfoxide, CS(C)=O + CS(=O)(=O)OCCl; broken S-C in CS(=O)COS(C)(=O)=O 220.6, C-Cl in chloromethane, CCl 349.7; formed S-C in dimethyl sulfoxide, CS(C)=O 227.0, C-Cl in CS(=O)(=O)OCCl 336.8; ΔH 570.3 - 563.8 = 6.5 kJ/mol

CC(C)c1cccc(OCc2ccccc2)c1 + water, O -> CC(C)c1cccc(O)c1 + benzyl alcohol, OCc1ccccc1; broken C-O in CC(C)c1cccc(OCc2ccccc2)c1 425.7, O-H in water, O 496.4; formed C-O in CC(C)c1cccc(O)c1 465.6, O-H in benzyl alcohol, OCc1ccccc1 439.7; ΔH 922.1 - 905.3 = 16.8 kJ/mol